**Computed enthalpies of isomers (isolated molecules, 298.15 K)**

C11H18N2O2S2 (±1.1 kJ/mol)

isomer	ΔH relative to the lowest isomer listed (kJ/mol)
CCO[C@H]1NC[C@H]2SCC[C@]23S[C@@H](C(N)=O)[C@H]13	0.0
CCO[C@H]1NC[C@H]2SCC[C@]23S[C@@H](C(N)=O)[C@@H]13	54.9
CCO[C@H]1NC[C@H]2SCC[C@@]23S[C@@H](C(N)=O)[C@H]13	162.8
CCO[C@H]1NC[C@H]2SCC[C@@]23S[C@H](C(N)=O)[C@H]13	170.8

C9H15NO (±0.9 kJ/mol)

isomer	ΔH relative to the lowest isomer listed (kJ/mol)
CC(=O)N/C=C/CC1CCC1	0.0
CC(=O)N/C=C\CC1CCC1	0.8

C7H11N (±0.8 kJ/mol)

isomer	ΔH relative to the lowest isomer listed (kJ/mol)
CC#C[C@H]1CC[C@@H]1N	0.0
CC#C[C@H]1CC[C@H]1N	0.3

C13H11N3O4S (±4 kJ/mol)

isomer	ΔH relative to the lowest isomer listed (kJ/mol)
NS(=O)(=O)[C@H]1Cc2ncc(C(=O)Oc3ccccc3)nc21	0.0
CS(=O)(=O)[C@](O)(c1ccccn1)c1cncc2conc12	97.3
C=Cc1cncc2cc(S(=O)(=O)NC=O)cc(/C=N/O)c12	98.8

C4H5F4NO (±0.8 kJ/mol)

isomer	ΔH relative to the lowest isomer listed (kJ/mol)
FC[C@H]1N[C@@H]1OC(F)(F)F	0.0
FC[C@H]1N[C@H]1OC(F)(F)F	8.8

C4H5NO3S (±1.7 kJ/mol)

isomer	ΔH relative to the lowest isomer listed (kJ/mol)
N#C[C@H](O)C(=O)OCS	0.0
N#CCOC(=O)[C@H](O)S	1.4

C10H17NS (±0.9 kJ/mol)

isomer	ΔH relative to the lowest isomer listed (kJ/mol)
C1CS[C@H]2[C@H](C1)C[C@@H]1CCN[C@@H]12	0.0
C1CS[C@H]2[C@H](C1)C[C@H]1CCN[C@H]12	0.3
C1CS[C@H]2[C@@H](C1)C[C@H]1CCN[C@H]12	6.1
C1CS[C@H]2[C@H](C1)C[C@@H]1CCN[C@H]12	75.3

C12H21N5O3Si (±1.3 kJ/mol)

isomer	ΔH relative to the lowest isomer listed (kJ/mol)
C[Si](C)(C)[C@]1(C=O)COCC[C@@H]1NC(=O)Nc1nc[nH]n1	0.0
C[Si](C)(C)[C@]1(C=O)COCC[C@H]1NC(=O)Nc1nc[nH]n1	21.6